Tautomeric equilibria, computed (gas phase, 298.15 K, ±2 kJ/mol)

tautomer A	tautomer B	ΔH (A to B) (kJ/mol)	ΔG (A to B) (kJ/mol)	B at equilibrium (%)
CC(=O)C=CC=CC(=O)O	C=C(O)C=CC=CC(=O)O	36.2	38.7	<1
CC(=O)c1ccc(C2CC2)cc1Br	CC(=O)C1C=CC(=C2CC2)C=C1Br	136.4	132.8	<1
CC(=O)c1ccc(C2CC2)cc1Br	CC(O)=c1ccc(=C2CC2)cc1Br	147.2	144.8	<1
CC(=O)c1ccc(C2CC2)cc1Br	C=C(O)C1C=CC(=C2CC2)C=C1Br	188.1	185.1	<1
CC(=O)c1ccc(C2CC2)cc1Br	C=C(O)c1ccc(C2CC2)cc1Br	45.8	45.5	<1
Oc1cccc(-c2ccccc2)c1C(F)(F)F	O=C1C=CC=C(c2ccccc2)C1C(F)(F)F	65.7	64.6	<1